# Bond dissociation enthalpies of O=COCCC(=O)O (calculated, gas phase, 298.15 K, machine-learned potential, ±1.9 kJ/mol)

bond	radicals formed	bond dissociation enthalpy (kJ/mol)
C-O	[CH]=O + [O]CCC(=O)O	418
C-O	[O]C=O + [CH2]CC(=O)O	382
C-C	[CH2]OC=O + [CH2]C(=O)O	358
C-C	[CH2]COC=O + O=[C]O	390
C-O	O=[C]CCOC=O + [OH]	460
C-H	O=[C]OCCC(=O)O + [H]	416
C-H	O=CO[CH]CC(=O)O + [H]	414
C-H	O=COC[CH]C(=O)O + [H]	402
O-H	[O]C(=O)CCOC=O + [H]	462